Bond dissociation enthalpy by substituent, computed (gas phase, 298.15 K, machine-learned potential, ±0.5 kcal/mol):

substituent  molecule                        product                                 bond dissociation enthalpy (kcal/mol)
mercapto     CCNC(=O)c1cccc(S)c1             CCNC(=O)c1cc[c]c(S)c1 + [H]             113.3
hydroxy      CCNC(=O)c1cccc(O)c1             CCNC(=O)c1cc[c]c(O)c1 + [H]             114.1
acetyl       CCNC(=O)c1cccc(C(C)=O)c1        CCNC(=O)c1cc[c]c(C(C)=O)c1 + [H]        112.1
fluoro       CCNC(=O)c1cccc(F)c1             CCNC(=O)c1cc[c]c(F)c1 + [H]             115.4
nitro        CCNC(=O)c1cccc([N+](=O)[O-])c1  CCNC(=O)c1cc[c]c([N+](=O)[O-])c1 + [H]  115.8

substituent    molecule             product                       bond dissociation enthalpy (kcal/mol)
benzyl         CCNC(=O)OCCc1ccccc1  C[CH]NC(=O)OCCc1ccccc1 + [H]  93.4
carboxy        CCNC(=O)OCC(=O)O     C[CH]NC(=O)OCC(=O)O + [H]     94.5
methyl         CCNC(=O)OCC          C[CH]NC(=O)OCC + [H]          94.4
aminomethyl    CCNC(=O)OCCN         C[CH]NC(=O)OCCN + [H]         93.4
hydroxymethyl  CCNC(=O)OCCO         C[CH]NC(=O)OCCO + [H]         94.7

substituent     molecule                               product                                      bond dissociation enthalpy (kcal/mol)
H               FCc1cc[nH]n1                           FCC1=N[N]C=C1 + [H]                          106.7
nitro           O=[N+]([O-])c1cc(CF)n[nH]1             O=[N+]([O-])C1=CC(CF)=N[N]1 + [H]            110.5
4-chlorophenyl  FCc1cc(-c2ccc(Cl)cc2)[nH]n1            FCC1=N[N]C(c2ccc(Cl)cc2)=C1 + [H]            99.2
amino           Nc1cc(CF)n[nH]1                        NC1=CC(CF)=N[N]1 + [H]                       90.3
4-nitrophenyl   O=[N+]([O-])c1ccc(-c2cc(CF)n[nH]2)cc1  O=[N+]([O-])c1ccc(C2=CC(CF)=N[N]2)cc1 + [H]  100.4